Geometry, computed (gas phase, Å, at the energy minimum):

28
C8H15O4P
C 1.0544 2.3967 -0.6375
H 1.2121 -3.1718 2.7542
O 0.5517 0.4514 0.7765
H -1.2545 -1.6331 -0.8921
C 0.3480 -0.4358 -0.2506
O -1.2024 1.7477 -1.0900
H 1.6442 -1.7146 1.8399
C 1.3760 1.5535 0.5672
C 0.9568 -3.5688 -0.2792
H 0.2464 -1.7066 2.9265
H 1.7280 -2.8362 -0.5145
C -2.5723 2.0809 -1.0764
H -3.1215 1.2041 -1.4063
O 2.1853 1.8235 1.4001
H -0.5028 3.6596 -1.3946
C -0.4016 2.8332 -0.6829
H 0.4696 -3.8774 -1.2032
P -0.2958 -2.9333 0.8986
H -2.7815 2.9131 -1.7547
H 1.6990 3.2701 -0.5796
C 0.8141 -2.3096 2.2197
O 1.0772 -0.4990 -1.2021
H -1.5202 -0.8458 0.6782
H -2.8999 2.3564 -0.0696
H 1.4198 -4.4487 0.1672
C -0.7883 -1.3471 0.0491
H -0.7295 3.1970 0.2988
H 1.2875 1.8403 -1.5429

Structure: COCCC(=O)OC(=O)CP(C)C

24
C7H12O4S
H 1.4633 1.3915 -2.7069
H -0.1685 1.0130 -3.2972
C 0.5973 -0.3837 -1.9263
H -1.2180 2.0966 1.0214
H -2.7914 1.5021 0.4500
H 0.6075 2.0004 -0.5021
O 0.1135 -1.3608 -2.4225
C -0.0998 1.9101 -1.3325
C 0.4757 1.0273 -2.4227
C 0.6896 -1.6485 3.1255
O -1.2909 1.3002 -0.8890
C 1.2605 -1.5821 -0.0064
H 1.7197 -1.5832 2.7850
S -0.4322 -0.8585 1.9588
O 2.2537 -2.1446 0.3361
H 0.4139 -2.6899 3.2751
H -2.1506 3.0411 -0.1690
H -0.8828 -1.6158 -0.2302
C -1.8888 2.0317 0.1609
H 0.5839 -1.1105 4.0644
H -0.1919 -2.9341 0.7513
C -0.1219 -1.8795 0.4972
O 1.3619 -0.4345 -0.7950
H -0.3037 2.9116 -1.7259

Structure: COCCC(=O)OC(=O)CSC

30
C12H14O4
C 0.0369 -0.7214 -2.2717
H -3.2919 -1.7115 -0.5892
H 0.9726 -0.4451 -2.7411
C -2.3629 -0.5476 -2.1358
C 1.5711 1.4946 1.4725
H 0.3600 3.2556 1.6985
H 0.6462 2.3636 3.2078
H -3.2947 -0.1402 -2.5020
C -2.3615 -1.4319 -1.0631
O 1.9774 -0.0082 3.2927
H -1.1551 0.4952 -3.5734
C 1.7283 0.1561 2.1424
O 1.4238 -0.9693 1.3602
C 2.0353 -1.0990 0.1543
H 1.1783 -3.0315 -0.0577
O 2.9772 -0.4355 -0.1826
H -1.1616 -2.6365 0.2487
C -1.1626 -1.9574 -0.5934
C -1.1605 -0.1906 -2.7381
C 1.3539 -2.1535 -0.6763
H -0.7853 1.0084 0.0482
C 0.0437 -1.6121 -1.1981
H 2.0240 -2.4109 -1.4923
H -2.3566 1.1986 0.8320
H -1.4177 2.6400 0.3819
O -0.8011 1.5875 2.0563
C -1.3560 1.6134 0.7573
H 2.5034 2.0414 1.6103
H 1.4015 1.3894 0.4055
C 0.4339 2.2587 2.1463

Structure: COCCC(=O)OC(=O)Cc1ccccc1

29
C12H12O5
O -2.2473 -2.3782 3.0523
C -1.8567 -1.6088 2.2357
C 2.7876 1.8109 -2.0486
C 0.7478 1.4899 -0.1825
C -0.1814 0.1804 1.6398
H 2.9775 -0.8295 0.8590
C -0.2887 1.2005 0.7045
H -2.5411 -0.2856 -2.6508
H -0.1523 -1.4351 -1.0389
C 2.0559 -0.2665 0.8283
O 2.9686 0.9046 -0.9719
C -1.3466 -0.2077 2.5106
H 2.6655 2.8324 -1.6852
H 0.6144 2.2699 -0.9148
H -1.0940 -0.1955 3.5694
C 1.0172 -0.5399 1.6985
O -0.6034 0.1163 -3.0040
H -1.2102 1.7632 0.6347
H 1.9238 1.5274 -2.6516
O -2.8979 -0.3535 -0.0017
H -1.4377 -2.4654 -1.6740
C -2.0436 -1.1897 -0.0969
H 1.1282 -1.3388 2.4214
C -1.2063 -1.4587 -1.3150
H 3.6909 1.7465 -2.6451
H -2.1799 0.4777 2.3593
O -1.7270 -2.0468 0.9113
C -1.4814 -0.4604 -2.4108
C 1.9182 0.7406 -0.1329

Structure: COc1ccc(CC(=O)OC(=O)CC=O)cc1

31
C10H17O3P
H -1.4646 1.4218 1.0992
H 2.8157 -0.5885 -3.0071
O -0.9883 -1.8224 -0.3501
C 0.0405 -1.4095 1.7881
C 1.4329 -1.3137 -1.5900
H -0.7645 0.2963 -4.7030
C -1.2592 1.4484 3.3638
C -0.0853 0.0348 2.2514
H 2.6769 0.4159 -1.5457
C -1.4101 0.7830 1.9781
O 1.1152 -0.9784 -0.2754
O 1.1710 -2.3778 -2.0621
H 0.1940 1.8127 -1.0401
P 0.9728 0.9613 -3.1826
H -0.8459 -0.5225 4.2174
H -2.2474 0.0845 1.9606
H -0.7302 2.3971 3.2907
H -0.8142 0.4370 -1.5475
H -0.7808 -2.0011 2.1887
H 0.6841 -0.6776 -4.9496
C -0.2821 1.3242 -1.8902
C 2.1271 -0.1852 -2.2671
H -0.4039 -1.0472 -3.5980
C 0.0320 -0.2447 -4.1923
H 0.7579 0.6209 1.8832
H -2.1566 1.5866 3.9609
H 0.9887 -1.8328 2.1201
C -0.0405 -1.4850 0.2932
C -0.3011 0.3023 3.7567
H 0.5698 0.5387 4.3637
H -1.0040 2.0212 -2.3151

Structure: CP(C)CC(=O)OC(=O)CC1CCC1

25
C8H12NO3P
C 0.6831 1.1969 -2.1311
P -0.7039 0.1596 -2.8381
H 0.2574 2.1553 -1.8425
O 2.2861 -0.2061 -1.0169
H -2.5106 -0.8705 -1.6409
C -0.0822 0.0032 3.6391
H -0.0100 0.4781 4.6154
H -2.0438 0.6339 -0.8594
H 1.6409 1.0732 2.9068
C 0.7253 0.1156 1.2744
C 0.1745 -1.4251 -3.1123
C -1.4977 -0.1715 3.3094
H 0.8988 -1.3090 -3.9174
H 0.3821 -0.9792 3.6992
O 0.6897 -1.0716 1.1474
O 0.8224 0.9986 0.2347
C 0.6221 0.8514 2.5848
N -2.6117 -0.2740 3.0187
C -1.6568 -0.2697 -1.3293
H -0.5628 -2.1634 -3.4273
H 1.3994 1.3410 -2.9377
H 0.1165 1.8016 2.4287
H -1.0812 -0.8411 -0.6019
H 0.6862 -1.7891 -2.2218
C 1.3760 0.5619 -0.9822

Structure: CP(C)CC(=O)OC(=O)CCC#N